Distorted molecules, calculated positions (Å) and forces (eV/Å, ±0.009). Atoms in the order of the SMILES, hydrogens last

CC(=O)NCC(=O)/N=C\C1CCC1

Energy above the relaxed shape: 0.60 eV

atom x y z Fx Fy Fz
C1 1.22 3.00 2.17 0.01 -0.03 -0.02
C2 0.64 1.64 1.90 -0.05 0.03 0.04
O3 1.20 0.81 1.20 0.01 -0.03 -0.03
N4 -0.56 1.37 2.49 0.03 0.02 0.00
C5 -1.30 0.22 2.03 -0.02 0.00 -0.01
C6 -1.81 0.41 0.60 -0.11 -0.08 0.03
O7 -1.91 1.50 0.09 0.02 0.01 -0.03
N8 -2.25 -0.77 0.02 -0.31 -0.09 0.13
C9 -1.54 -1.39 -0.83 1.14 1.37 0.29
C10 -0.14 -0.90 -1.26 -3.16 -8.64 -3.99
C11 0.94 -2.09 -1.17 0.18 1.11 0.30
C12 1.47 -1.63 -2.55 -0.15 -0.02 0.06
C13 0.08 -1.04 -2.84 0.38 0.90 0.70
H14 0.85 3.42 3.11 -0.01 0.01 0.02
H15 0.93 3.66 1.35 0.00 0.00 -0.01
H16 2.30 2.93 2.19 0.00 0.00 0.00
H17 -1.09 2.16 2.82 0.01 -0.01 0.00
H18 -0.66 -0.66 2.06 0.01 -0.02 0.00
H19 -2.15 0.04 2.68 0.01 0.00 -0.01
H20 -1.96 -2.30 -1.25 0.32 0.08 -0.11
H21 0.15 -0.08 -0.87 1.86 5.33 2.50
H22 1.59 -2.00 -0.31 0.18 -0.15 -0.04
H23 0.52 -3.09 -1.23 -0.30 0.23 0.05
H24 1.85 -2.39 -3.23 0.01 -0.04 -0.03
H25 2.21 -0.85 -2.44 -0.01 -0.01 0.00
H26 0.00 -0.09 -3.37 0.09 -0.05 -0.20
H27 -0.57 -1.77 -3.32 -0.15 0.04 0.35

OB(O)[C@@H]1C=C[C@H](C(F)F)C=C1

Energy above the relaxed shape: 0.21 eV

atom x y z Fx Fy Fz
O1 1.73 1.48 0.79 -0.09 -0.13 -0.06
B2 0.68 2.13 0.23 0.49 1.11 0.36
O3 0.70 3.51 0.33 -4.53 -2.89 -2.83
C4 -0.52 1.36 -0.49 0.02 0.20 0.02
C5 -1.33 0.65 0.55 0.00 -0.05 0.04
C6 -1.36 -0.67 0.70 -0.02 0.05 0.01
C7 -0.60 -1.61 -0.19 0.03 -0.01 0.02
C8 0.48 -2.33 0.60 0.02 0.02 -0.01
F9 1.45 -1.45 1.01 -0.01 -0.01 -0.01
F10 1.11 -3.24 -0.18 -0.01 0.00 0.01
C11 -0.02 -0.91 -1.39 0.00 -0.01 -0.03
C12 0.00 0.41 -1.52 0.02 0.01 0.00
H13 1.68 0.52 0.72 0.01 -0.03 0.00
H14 1.40 3.84 0.76 4.10 1.71 2.51
H15 -1.14 2.13 -0.97 -0.02 0.00 -0.02
H16 -1.91 1.27 1.23 0.00 0.00 0.00
H17 -1.96 -1.12 1.48 0.01 0.01 -0.02
H18 -1.26 -2.41 -0.52 -0.01 -0.01 -0.01
H19 0.10 -2.83 1.49 0.00 -0.01 0.01
H20 0.39 -1.54 -2.17 -0.01 0.01 0.02
H21 0.43 0.85 -2.42 0.00 0.00 0.00